## Proton affinities, computed (gas phase, 298.15 K, ±0.5 kcal/mol)

### CC(=O)c1ncnnc1C(=O)C1(C(C)=O)OCCC1F

ion formed	atom	proton affinity (kcal/mol)
CC(=O)c1ncn[nH+]c1C(=O)C1(C(C)=O)OCCC1F	N	215.1
CC(=O)c1nc[nH+]nc1C(=O)C1(C(C)=O)OCCC1F	N	210.0
CC(=O)c1ncnnc1C(=O)C1(C(C)=[OH+])OCCC1F	O	209.5
CC(=O)c1ncnnc1C(=[OH+])C1(C(C)=O)OCCC1F	O	205.1
CC(=O)c1[nH+]cnnc1C(=O)C1(C(C)=O)OCCC1F	N	201.4
CC(=O)c1ncnnc1C(=O)C1(C(C)=O)[OH+]CCC1F	O	200.4
CC(=O)C1(C(=O)c2nncnc2C(C)=[OH+])OCCC1F	O	200.0

### O=C(OCCl)OCC(F)(F)F

ion formed	atom	proton affinity (kcal/mol)
[OH+]=C(OCCl)OCC(F)(F)F	O	185.2
O=C(OCC(F)(F)F)[OH+]CCl	O	163.6
O=C(OCCl)[OH+]CC(F)(F)F	O	162.9

### O=S(=O)(NCO)c1cccc(Br)c1

ion formed	atom	proton affinity (kcal/mol)
O=S(=[OH+])(NCO)c1cccc(Br)c1	O	195.6
O=S(=O)(NC[OH2+])c1cccc(Br)c1	O	192.3

### CCc1nc(Br)c[nH]1

ion formed	atom	proton affinity (kcal/mol)
CCc1[nH]cc(Br)[nH+]1	N	226.3

### CC(C)(C)c1cc([N+](=O)[O-])ccn1

ion formed	atom	proton affinity (kcal/mol)
CC(C)(C)c1cc([N+](=O)[O-])cc[nH+]1	N	217.4

### Sc1cc(Cl)on1

ion formed	atom	proton affinity (kcal/mol)
Sc1cc(Cl)o[nH+]1	N	200.9
[SH2+]c1cc(Cl)on1	S	172.0